# Calculated bonds broken and formed (isolated molecules, 298.15 K, bond dissociation enthalpies in kJ/mol, machine-learned potential, ±2 kJ/mol)

C=CCNC(=O)CC#N + hydrogen bromide, Br -> N#CCC(=O)Br + C=CCN: ΔH 83 kJ/mol
  broken: C-N in C=CCNC(=O)CC#N 423, Br-H in hydrogen bromide, Br 365
  formed: C-Br in N#CCC(=O)Br 285, N-H in C=CCN 420

C=CCNC(=O)CC=O + water, O -> vinyl alcohol, C=CO + CNC(=O)CC=O: ΔH 36 kJ/mol
  broken: C-C in C=CCNC(=O)CC=O 390, O-H in water, O 496
  formed: C-O in vinyl alcohol, C=CO 459, C-H in CNC(=O)CC=O 391

C=CCNC(=O)CCC + hydrogen bromide, Br -> C=CCNBr + CCCC=O: ΔH 187 kJ/mol
  broken: N-C in C=CCNC(=O)CCC 405, Br-H in hydrogen bromide, Br 365
  formed: N-Br in C=CCNBr 210, C-H in CCCC=O 373